Reaction enthalpies from bond strengths, calculated (gas phase, 298.15 K, bond dissociation enthalpies in kJ/mol, ±2 kJ/mol)

C=Cc1ncc[nH]1 + ClCl -> Cl + C=Cc1ncc(Cl)[nH]1; broken H-C in C=Cc1ncc[nH]1 502.5, Cl-Cl in ClCl 242.0; formed H-Cl in Cl 431.1, C-Cl in C=Cc1ncc(Cl)[nH]1 422.4; ΔH 744.5 - 853.5 = -109.0 kJ/mol

CC(=O)c1ncc[nH]1 + F -> CC(=O)c1ncc(F)[nH]1 + [H][H]; broken C-H in CC(=O)c1ncc[nH]1 503.7, F-H in F 570.3; formed C-F in CC(=O)c1ncc(F)[nH]1 535.0, H-H in [H][H] 435.4; ΔH 1074.0 - 970.4 = 103.6 kJ/mol

CC(C)c1ncc[nH]1 + Br -> CC(Br)c1ncc[nH]1 + C; broken C-C in CC(C)c1ncc[nH]1 319.2, Br-H in Br 364.7; formed C-Br in CC(Br)c1ncc[nH]1 244.4, C-H in C 438.0; ΔH 683.9 - 682.4 = 1.5 kJ/mol

CCc1c[nH]c(N)n1 + BrBr -> Nc1nc(Br)c[nH]1 + CCBr; broken C-C in CCc1c[nH]c(N)n1 455.1, Br-Br in BrBr 192.5; formed C-Br in Nc1nc(Br)c[nH]1 357.7, C-Br in CCBr 296.5; ΔH 647.6 - 654.2 = -6.6 kJ/mol

CCc1c[nH]c(O)n1 + CCl -> Cc1c[nH]c(O)n1 + CCCl; broken C-C in CCc1c[nH]c(O)n1 457.1, C-Cl in CCl 349.7; formed C-C in Cc1c[nH]c(O)n1 461.7, C-Cl in CCCl 354.2; ΔH 806.8 - 815.9 = -9.1 kJ/mol

CCc1c[nH]cn1 + CCl -> C + ClCCc1c[nH]cn1; broken H-C in CCc1c[nH]cn1 426.5, C-Cl in CCl 349.7; formed H-C in C 438.0, C-Cl in ClCCc1c[nH]cn1 360.6; ΔH 776.2 - 798.6 = -22.4 kJ/mol

CCc1nc(N)c[nH]1 + Br -> NBr + CCc1ncc[nH]1; broken N-C in CCc1nc(N)c[nH]1 452.1, Br-H in Br 364.7; formed N-Br in NBr 217.8, C-H in CCc1ncc[nH]1 490.7; ΔH 816.8 - 708.5 = 108.3 kJ/mol